## Proton affinities of COC(=O)CC(O)COO, calculated (isolated molecules, 298.15 K, from a machine-learned potential, ±2 kJ/mol)

ion formed,atom,proton affinity (kJ/mol)
COC(=[OH+])CC(O)COO,O,878.6
C[OH+]C(=O)CC(O)COO,O,814.9